## Computed geometry (isolated molecules, Å, at the energy minimum)

16
C6H5N3OS
N -0.062 0.004 -2.439
O 1.873 -3.093 -0.091
H -1.277 2.397 1.952
N -1.007 1.866 -1.372
C -1.284 2.416 -0.218
H 1.415 -3.921 0.076
N 1.057 -2.135 0.570
C -0.357 0.650 1.140
C -0.989 1.856 1.063
C -0.024 0.017 -0.084
C 0.609 -1.189 -0.353
H -1.783 3.377 -0.259
H 1.645 -1.707 1.277
C -0.377 0.657 -1.319
H -0.128 0.191 2.092
S 0.690 -1.386 -2.036
SMILES: ONc1snc2ncccc12

34
C14H11ClFN5OS
N 1.876 -1.259 0.387
H 2.025 -1.964 1.086
H 0.130 1.054 -2.845
C 1.995 0.654 -0.744
H 1.028 -0.281 -3.572
C 0.753 2.108 4.891
C -1.878 -0.308 -3.099
C 2.128 2.027 5.082
H 2.261 1.659 -1.024
C -5.089 -1.391 -3.515
H -6.129 -1.230 -3.737
S 3.535 0.522 1.622
Cl -1.491 1.792 3.426
H 0.582 0.896 1.718
C 2.460 -0.001 0.373
H -0.185 -2.358 -1.643
C 1.075 -1.388 -0.696
H 2.588 2.339 6.008
C 2.399 1.120 2.844
O 0.413 -2.541 -0.899
N -4.573 -2.621 -3.214
C 0.220 1.693 3.679
N -0.789 -0.861 -2.785
C 0.394 -0.002 -2.726
N -4.222 -0.404 -3.517
C -3.303 -2.363 -3.020
F 4.249 1.462 4.248
C 1.113 -0.223 -1.433
H -2.531 -3.066 -2.764
N -3.063 -1.040 -3.194
H 0.106 2.485 5.669
C 2.921 1.539 4.064
H -2.022 0.746 -3.325
C 1.022 1.204 2.657
SMILES: Oc1[nH]c(Sc2cc(Cl)ccc2F)cc1C/N=C/n1cncn1